Calculated proton affinities (gas phase, 298.15 K, machine-learned potential, ±2 kJ/mol)

BCC1CO1

| ion formed | atom | proton affinity (kJ/mol) |
| --- | --- | --- |
| BCC1C[OH+]1 | O | 806.6 |

CC(C)(C)C(=O)C=CC(O)[Si](C)(C)C

| ion formed | atom | proton affinity (kJ/mol) |
| --- | --- | --- |
| CC(C)(C)C(=[OH+])C=CC(O)[Si](C)(C)C | O | 926.5 |

CC(C)(C)c1ccc(N[N+](=O)[O-])cc1

| ion formed | atom | proton affinity (kJ/mol) |
| --- | --- | --- |
| CC(C)(C)c1ccc([NH2+][N+](=O)[O-])cc1 | N | 813.8 |

CC(C)(C)C(O)=CC(=O)CCCl

| ion formed | atom | proton affinity (kJ/mol) |
| --- | --- | --- |
| CC(C)(C)C(O)=CC(=[OH+])CCCl | O | 872.5 |

CSc1cccc(C(=O)NCc2ccccc2)c1

| ion formed | atom | proton affinity (kJ/mol) |
| --- | --- | --- |
| CSc1cccc(C(=[OH+])NCc2ccccc2)c1 | O | 924.5 |
| C[SH+]c1cccc(C(=O)NCc2ccccc2)c1 | S | 843.0 |

NCCNC(=O)C(CC=O)Cc1ccccc1

| ion formed | atom | proton affinity (kJ/mol) |
| --- | --- | --- |
| [NH3+]CCNC(=O)C(CC=O)Cc1ccccc1 | N | 997.5 |

N#CCCC(N=O)c1ccncc1

| ion formed | atom | proton affinity (kJ/mol) |
| --- | --- | --- |
| N#CCCC(N=O)c1cc[nH+]cc1 | N | 936.1 |
| [NH+]#CCCC(N=O)c1ccncc1 | N | 793.0 |

N#Cc1ccc(C(=O)O)cc1

| ion formed | atom | proton affinity (kJ/mol) |
| --- | --- | --- |
| [NH+]#Cc1ccc(C(=O)O)cc1 | N | 796.8 |
| N#Cc1ccc(C(O)=[OH+])cc1 | O | 784.4 |

C=CCC(C=CC(C)(C)C)OC=C

| ion formed | atom | proton affinity (kJ/mol) |
| --- | --- | --- |
| C=CCC(C=CC(C)(C)C)[OH+]C=C | O | 836.7 |

O=C(O)C1CCCC1S

| ion formed | atom | proton affinity (kJ/mol) |
| --- | --- | --- |
| OC(=[OH+])C1CCCC1S | O | 847.6 |
| O=C(O)C1CCCC1[SH2+] | S | 826.5 |

CC(C)=Cc1ccc(N)cc1

| ion formed | atom | proton affinity (kJ/mol) |
| --- | --- | --- |
| CC(C)=Cc1ccc([NH3+])cc1 | N | 893.4 |